Computed heats of reaction (gas phase, 298.15 K, ±0.03 eV)

reaction	ΔH (eV)	Gibbs energy of reaction (eV)
C#CC=CSCC=C + Br → C#CCC(Br)SCC=C	-0.528	-0.049
C#CC=CSCC=C + Cl → C#CC=CSCCCCl	-0.619	-0.154
C#CC=CSCC=C + C=CC=C → C#CC1CC=CCC1SCC=C	-1.570	-0.914
C#CC=CSCC=C + ClCl → C#CC=CSC(Cl)C=C + Cl	-1.169	-1.132
C#CCC(C=C)SC=C + O → C#CCC(C=C)SCCO	-0.437	0.071
C#CCC(C=C)SC=C + [H][H] → C#CCC(C=C)SCC	-1.319	-0.938
C#CCC(C=C)SC=C + BrBr → C#CCC(SC=C)C(Br)CBr	-1.193	-0.651
C#CCC(C=C)SC=C + ClCl → C#CCC(Cl)(C=C)SC=C + Cl	-1.207	-1.163
C#CCC=CSC(C=C)P(C)C + [H][H] → C=CCC=CSC(C=C)P(C)C	-1.739	-1.340
C#CCC=CSC(C=C)P(C)C + Cl → C#CCCC(Cl)SC(C=C)P(C)C	-0.605	-0.127
C#CCC=CSC(C=C)P(C)C + [H][H] → C#CCC=CSC(CC)P(C)C	-1.237	-0.851
C#CCC=CSC(C=C)P(C)C + BrBr → C#CCC(Br)C(Br)SC(C=C)P(C)C	-1.163	-0.624